Deprotonation enthalpy by substituent (computed, isolated molecules, 298.15 K, machine-learned potential, ±0.6 kcal/mol)

substituent	molecule	product	deprotonation enthalpy (kcal/mol)
acetyl	CSCC(=O)Nc1cccc(C(C)=O)c1	CSCC(=O)[N-]c1cccc(C(C)=O)c1	340.3
acetamido	CSCC(=O)Nc1cccc(NC(C)=O)c1	CSCC(=O)[N-]c1cccc(NC(C)=O)c1	343.3
ethyl	CCc1cccc(NC(=O)CSC)c1	CCc1cccc([N-]C(=O)CSC)c1	346.7
methyl	CSCC(=O)Nc1cccc(C)c1	CSCC(=O)[N-]c1cccc(C)c1	346.9
cyclopropyl	CSCC(=O)Nc1cccc(C2CC2)c1	CSCC(=O)[N-]c1cccc(C2CC2)c1	347.0